Geometry, computed (isolated molecules, Å, at the energy minimum)

25
C9H14OS
O -3.033 1.833 -1.944
H 2.371 -3.579 -0.090
H -1.069 2.263 -1.465
H 0.731 -3.211 0.680
H -2.796 2.262 0.068
H -4.434 1.851 -0.493
H -0.046 -1.324 -1.266
H -1.789 -0.482 -2.689
S 0.736 0.716 -0.235
C -1.647 1.653 -2.169
H 1.084 1.030 2.584
C -0.283 -0.267 -1.269
H 3.015 -1.232 0.136
H 0.197 -0.983 1.349
C 2.890 -0.009 2.784
C 1.698 -2.856 0.347
H 3.221 0.583 3.624
C -3.379 1.614 -0.593
H -3.212 0.575 -0.297
C -1.243 0.216 -2.065
C 1.713 0.231 2.209
C 1.146 -0.534 1.049
H -1.461 2.027 -3.176
H 3.543 -0.800 2.443
C 2.046 -1.576 0.480
SMILES: C=CC(C=C)S/C=C\COC

43
C15H19BrF3N5
H 1.000 -3.491 0.318
F -1.865 -2.422 0.576
H -1.310 2.231 -0.952
H 2.858 -2.156 1.339
C 0.942 -2.408 0.420
H 0.448 -2.198 1.368
H -1.910 0.057 -1.618
C -2.006 0.835 2.015
C 2.280 -0.287 0.437
H 1.113 2.210 -2.792
F -1.112 -3.884 -0.812
N -1.626 0.501 0.679
C -1.286 -2.566 -0.624
C 2.340 -1.807 0.445
H 2.249 -1.219 -2.241
C 0.635 2.402 -1.830
H 1.931 0.353 -2.928
C -0.883 0.342 -1.804
N -3.210 0.399 2.382
N -1.167 1.602 2.704
C 1.442 1.779 -0.696
H -2.963 1.843 5.392
C -0.787 1.864 -1.837
H 0.465 -2.176 -1.684
C 0.024 -0.305 -0.734
H 3.288 0.131 0.389
N -0.470 0.058 0.629
H 0.606 3.485 -1.710
C 1.498 0.247 -0.773
C -3.550 0.746 3.612
H 2.467 2.157 -0.707
C 0.063 -1.860 -0.721
F -2.180 -2.171 -1.534
H 3.323 0.122 -1.875
C 2.278 -0.152 -2.035
H -4.511 0.411 3.980
H 2.917 -2.168 -0.408
H -1.340 2.225 -2.703
Br -0.582 -0.372 -3.612
C -2.702 1.535 4.390
H 1.009 2.071 0.266
H 1.824 0.070 1.360
N -1.536 1.968 3.930
SMILES: C[C@@]12CCC[C@@H](Br)[C@@]1(/N=N/c1nccnn1)[C@H](C(F)(F)F)CCC2

43
C15H19BrF3N5
F -1.929 2.568 2.131
H 1.499 -3.392 1.542
N 0.976 0.538 0.035
H -4.057 -1.313 0.384
C 0.469 -2.327 -0.016
C 3.579 3.205 -2.167
N 2.916 0.622 -1.816
C 4.437 2.167 -2.531
C -3.131 -0.870 0.016
C -1.506 1.034 0.340
N 2.395 2.951 -1.637
H -1.939 -2.128 1.258
H -3.282 -0.658 -1.044
C 0.682 -2.676 1.445
H 1.134 -1.614 3.280
H -0.203 -3.154 1.868
H 5.406 2.349 -2.972
C -2.847 0.421 0.764
H -3.636 1.149 0.578
H -1.530 1.195 -0.736
H -1.013 -1.949 -2.235
C 2.153 1.652 -1.462
C -0.022 -0.321 2.043
H -1.327 -0.229 -2.073
C -0.663 -1.031 -1.760
C -1.980 -1.842 0.205
C -0.625 -1.273 -0.245
F -2.326 3.200 0.120
H 3.847 4.242 -2.320
H -0.949 -0.595 2.538
C 1.028 -1.413 2.214
N 0.877 1.340 -0.906
H 0.191 -3.215 -0.589
Br 0.648 1.188 3.102
F -0.302 3.082 0.819
H -2.152 -2.762 -0.358
C -1.478 2.467 0.874
C -0.312 0.064 0.576
H 1.982 -1.023 1.859
H -2.843 0.236 1.839
H 0.331 -0.820 -2.152
H 1.408 -1.958 -0.435
N 4.095 0.894 -2.375
SMILES: C[C@@]12CCC[C@@H](Br)[C@]1(/N=N/c1nccnn1)[C@H](C(F)(F)F)CCC2

43
C15H19BrF3N5
H -0.821 -1.953 1.337
F -2.619 -0.013 3.227
H 0.905 2.588 -3.054
C 0.818 2.591 -0.916
H -0.707 2.855 -2.427
N 1.127 -0.734 1.210
C -1.222 -1.197 -1.425
C 4.324 -1.902 2.091
C -1.032 0.320 -1.272
H -2.507 -1.730 1.739
H -1.623 -1.388 -2.424
H -0.911 2.694 0.408
C -1.525 0.515 2.638
C 4.609 -2.693 0.977
F -0.487 0.142 3.372
C -1.512 0.092 1.174
C 2.386 -1.403 1.122
N 0.860 -0.122 0.166
H 5.021 -1.809 2.913
N 2.594 -2.158 0.048
H 0.867 0.238 -2.292
H -3.168 -1.498 -0.545
F -1.669 1.845 2.757
H -2.433 0.569 0.836
H 0.968 3.662 -0.785
H 5.534 -3.242 0.883
H 1.800 2.122 -0.855
H -2.594 1.050 -2.555
N 3.177 -1.252 2.184
H -2.363 2.073 -1.146
H -2.126 -2.897 -0.470
C -1.726 -1.428 1.045
H -0.238 -1.672 -1.386
C -0.017 2.092 0.264
C -2.375 1.039 -1.486
C -0.427 0.597 0.169
C -2.136 -1.811 -0.373
C -0.069 0.791 -2.368
H -3.208 0.543 -0.996
C 0.208 2.280 -2.274
H -0.518 0.540 -3.332
N 3.743 -2.829 -0.019
Br 1.089 2.495 1.838
SMILES: C[C@@]12CCC[C@H](Br)[C@@]1(/N=N/c1nccnn1)[C@H](C(F)(F)F)CCC2